Computed binding of pairs of molecules (gas phase, best geometry found, against the relaxed molecules far apart, ±0.1 kcal/mol)

| pair | interaction energy (kcal/mol) |
| --- | --- |
| CS/C=C/N with CN(C)C (trimethylamine) | -6.7 |